# Geometry (computed, gas phase, Å, at the energy minimum)

26
C6H15NO3S
H -2.6334 -0.0289 2.1855
H -0.4405 -1.8658 -2.7293
H -1.1601 0.1069 -1.7681
H -1.6871 0.8959 3.3559
C -0.4803 -0.1755 1.9116
H -1.7866 -0.8578 3.4935
H 0.1923 1.3721 -3.3543
H 1.8917 0.0802 -3.0033
C 0.3142 -1.2107 -2.2981
C -0.4142 1.0083 0.9470
H 0.0467 1.8855 1.4056
O 1.7703 0.0922 -0.2205
H 1.2681 -1.0438 -4.2137
H 1.6704 -0.3535 2.1634
H -0.5769 -1.0862 1.3165
O 0.1023 0.5917 -3.9117
H 1.0472 -1.8196 -1.7739
O 0.5343 1.9687 -1.2578
C 0.7737 -0.2691 2.7720
H -1.4032 1.3010 0.5906
N -0.4001 -0.3848 -1.3090
C 0.9856 -0.3864 -3.3923
S 0.5274 0.7308 -0.5235
C -1.7229 -0.0335 2.7845
H 0.8646 0.6188 3.4011
H 0.7165 -1.1367 3.4283

Structure: CC(C)CS(=O)(=O)NCCO

22
C8H11NO2
H -0.8105 -1.0240 -1.9657
H 2.1084 0.8029 0.3480
C -0.4528 0.6851 -0.7005
H 1.6671 0.5701 2.0351
H -0.7389 0.6046 1.4339
C -0.5013 -0.8180 -0.9420
H -2.6168 2.9942 -1.0729
N -0.2047 -2.3247 2.5217
O -1.7291 2.6698 -0.8761
H 0.0529 2.0744 0.8808
C 1.3437 -1.1484 0.7586
C -1.7860 1.3245 -0.9914
C 0.4877 -1.8155 1.7477
H 2.3502 -1.5472 0.8922
O -2.7962 0.7461 -1.2919
H -1.2610 -1.2584 -0.2934
C 1.3581 0.3652 1.0107
C 0.0006 0.9977 0.7307
H 0.8067 -2.5314 -0.8172
H 1.6001 -1.0582 -1.3578
H 0.2669 1.1451 -1.3866
C 0.8549 -1.4540 -0.6637

Structure: N#C[C@@H]1CC[C@H](C(=O)O)CC1

37
C12H21NO2S
H -1.9820 -1.8295 2.0272
H -1.6087 2.6798 -1.6243
S 3.3529 0.7752 2.4992
C -1.3267 1.6346 -1.7758
O 2.5299 -0.0319 0.0236
N -2.2564 -0.6079 -2.2743
H 0.0443 -0.3575 1.4639
H -3.3064 0.9121 -1.3515
H 0.1857 3.0646 -0.3137
C 1.8281 -1.1533 0.5235
H -0.6219 1.6144 -2.6143
C -0.2190 -2.3906 0.9495
H 4.5333 0.3180 2.0655
H 3.3670 1.7244 0.3094
H 2.2338 -1.4420 1.4960
C 0.5831 2.0482 -0.2743
H 0.7459 1.4678 1.8218
C -0.6094 1.1179 -0.5239
H -0.5981 -2.2071 3.0362
O 0.1189 -3.3597 0.3047
C 1.3658 1.8984 1.0345
H 1.6685 2.8818 1.3963
H -1.6647 -0.7546 -3.0834
H -1.3008 1.2195 0.3253
H -1.4858 -3.5325 2.2400
C -0.3060 -0.3852 -0.6735
H -1.3702 -2.1775 -1.2628
H 0.4239 -0.5071 -1.4816
H 2.0324 -1.9510 -0.1867
C -2.5507 0.8094 -2.1360
C 0.3076 -0.9932 0.6186
C -1.1367 -2.5098 2.1362
H -3.0002 1.1673 -3.0620
C -1.5911 -1.1264 -1.0918
H 1.2749 1.9590 -1.1164
C 2.6534 1.1010 0.8442
H -2.3148 -1.0764 -0.2696

Structure: CC(=O)[C@H]1CO[C@H](S)CC[C@H]2CCNC[C@@H]21

37
C12H21NO2S
S -3.5689 1.9122 -0.9026
C -0.8996 2.0363 -0.4372
H 3.7214 0.3229 -2.4668
C 0.5010 -0.6654 -0.5507
C 1.2235 0.6072 -0.0772
H -2.7285 -1.3944 0.5289
N 2.4833 -1.2687 -1.9620
C 1.5659 -1.7104 -0.9209
O -2.2087 0.4992 0.9711
H -0.0351 1.4491 1.4422
H 2.6651 1.9845 -0.9007
H 2.1489 -1.9556 -0.0305
H -0.7116 -2.3088 0.0142
H 3.7926 -0.1840 -0.7857
H 1.9704 -1.1610 -2.8295
H 1.5113 1.3726 -2.0824
H -0.8659 1.4692 -1.3700
H -0.0115 -0.4262 -1.4922
H -1.8338 -2.7051 2.3963
H -1.9942 -1.0262 2.8982
O 0.9469 -1.2914 2.2005
H -4.5534 1.8226 -0.0015
H -2.3549 2.4644 1.0856
C -1.2851 -1.8452 2.7824
H -0.9260 3.0870 -0.7247
H 1.0832 -2.6289 -1.2619
C -2.2012 1.7340 0.2946
H 1.8753 0.3165 0.7490
C -1.9856 -0.6707 0.1942
C -0.1961 -1.4344 1.8236
H -0.8396 -2.0891 3.7415
C 2.1217 1.0900 -1.2167
C 0.3161 1.7210 0.4457
C 3.1126 0.0023 -1.6214
C -0.5828 -1.2704 0.3580
H -2.1824 -0.4728 -0.8607
H 0.9255 2.6177 0.5693

Structure: CC(=O)[C@H]1CO[C@H](S)CC[C@@H]2CCNC[C@H]21

27
C9H17N
C -0.3958 0.0539 0.1370
H -0.5626 0.2471 -0.9306
H -1.3971 3.0810 2.4176
H 3.7577 -1.8612 -1.1646
H -2.6320 -1.1250 -0.9500
C -0.8398 2.5236 0.4638
H 0.9287 -1.5916 -2.4074
C 2.6847 -1.9558 -1.0968
H 0.0965 1.2321 1.8781
H 0.2285 -1.9798 -0.0393
H -1.5150 -0.8328 1.7315
H -0.9550 2.7489 -0.5925
H -2.1097 4.1007 1.0506
C 0.6757 -1.0286 0.2563
H 2.4809 0.0939 -0.3444
H -2.3902 0.4196 0.8589
H 1.0622 1.5972 0.4571
C -1.7124 -0.4305 0.7344
H 0.9629 -1.1249 1.3092
H 2.3529 -0.5097 -2.7567
H 2.3291 -2.9411 -0.8329
C -1.4844 3.2741 1.3559
N -2.2813 -1.5062 -0.0803
H -3.0742 -1.9225 0.3887
C 1.8446 -1.1446 -2.0472
C 1.8965 -0.7833 -0.5896
C 0.0487 1.3655 0.7934

Structure: C=CC[C@H](CN)CC1CC1

38
C11H14N4O5S4
N 0.3267 -0.4858 -0.9980
S -0.0417 1.3424 1.0683
H 2.6699 0.5940 0.4852
H -5.3267 -0.6157 0.2955
H 3.3631 2.8390 -0.9309
H 0.6760 3.8621 -0.6837
C 0.7288 0.8346 -0.5274
H -0.4212 -0.4828 -1.6802
C -2.6142 -1.7706 2.6155
C -3.5308 -1.0698 0.5358
S -3.0854 -2.0638 4.2519
H 4.1036 -1.7050 -2.2345
H 3.4971 -1.6490 -0.5562
S 0.2270 -1.7751 -0.0128
N -2.3380 -1.2047 -0.0015
C -3.7284 -1.3485 1.8992
C -4.7022 -1.5963 3.8223
C 3.2828 -1.3957 -1.5904
C -1.3549 -1.6003 0.8179
H 0.4680 1.5032 -2.5341
H 2.4145 2.9549 0.5395
O 1.2715 -1.6515 0.9487
C 2.2508 1.0387 -0.4160
O -4.5264 -0.6637 -0.2441
O 2.6165 0.6870 -3.0194
N -4.9115 -1.2495 2.5889
O 0.1021 -2.9238 -0.8437
H -0.7758 2.1211 -1.4305
O 4.5815 0.8227 -1.5129
H 1.5052 3.5582 -2.2038
H 2.3463 -1.8294 -1.9200
H 0.6505 0.5034 1.8506
C 0.2860 1.8988 -1.5364
H -5.4794 -1.6058 4.5712
S 3.2457 0.3597 -1.7688
N -1.3869 -1.9065 2.0968
C 2.4134 2.5691 -0.4764
C 1.1966 3.1047 -1.2655

Structure: CS(=O)(=O)[C@H]1CCC[C@@]1(S)NS(=O)(=O)c1nc(O)c2ncsc2n1